Calculated reaction energies (isolated molecules, 298.15 K, ±0.03 eV)

reaction: heat of reaction (eV)
O=c1ccoc(CO)c1 + ClCl (chlorine) ⇌ O=c1cc(CO)occ1Cl + Cl (hydrogen chloride): -1.119
O=c1ccoc(CO)c1 + C (methane) ⇌ CO (methanol) + Cc1cc(=O)cco1: 0.114
O=c1ccoc(CO)c1 + ClCl (chlorine) ⇌ O=c1ccoc(CO)c1Cl + Cl (hydrogen chloride): -1.093
O=c1ccoc(CO)c1 + O[N+](=O)[O-] (nitric acid) ⇌ O=c1ccoc(CO)c1[N+](=O)[O-] + O (water): -0.970
O=c1ccoc(Cc2ccccc2)c1 + ClCl (chlorine) ⇌ O=c1cc(Cc2ccccc2)occ1Cl + Cl (hydrogen chloride): -1.129
O=c1ccoc(Cc2ccccc2)c1 + O[N+](=O)[O-] (nitric acid) ⇌ O=c1ccoc(Cc2ccccc2)c1[N+](=O)[O-] + O (water): -0.953
O=c1ccoc(Cc2ccccc2)c1 + O[N+](=O)[O-] (nitric acid) ⇌ O=c1cc(Cc2ccccc2)occ1[N+](=O)[O-] + O (water): -0.935
O=c1ccoc(Cc2ccccc2)c1 + C (methane) ⇌ Cc1cc(=O)cco1 + Cc1ccccc1 (toluene): 0.090
O=c1ccoc(Cl)c1 + O[N+](=O)[O-] (nitric acid) ⇌ O=c1ccoc(Cl)c1[N+](=O)[O-] + O (water): -0.794
O=c1ccoc(Cl)c1 + ClCl (chlorine) ⇌ O=c1ccoc(Cl)c1Cl + Cl (hydrogen chloride): -1.067
O=c1ccoc(Cl)c1 + O[N+](=O)[O-] (nitric acid) ⇌ O=c1cc(Cl)occ1[N+](=O)[O-] + O (water): -0.858
O=c1ccoc(Cl)c1 + ClCl (chlorine) ⇌ O=c1cc(Cl)oc(Cl)c1 + Cl (hydrogen chloride): -1.152
O=c1ccoc(OC(F)(F)F)c1 + ClCl (chlorine) ⇌ O=c1ccoc(OC(F)(F)F)c1Cl + Cl (hydrogen chloride): -0.994
O=c1ccoc(OC(F)(F)F)c1 + O[N+](=O)[O-] (nitric acid) ⇌ O=c1cc(OC(F)(F)F)oc([N+](=O)[O-])c1 + O (water): -0.904
O=c1ccoc(OC(F)(F)F)c1 + ClCl (chlorine) ⇌ O=c1cc(OC(F)(F)F)occ1Cl + Cl (hydrogen chloride): -1.090
O=c1ccoc(OC(F)(F)F)c1 + O[N+](=O)[O-] (nitric acid) ⇌ O=c1ccoc(OC(F)(F)F)c1[N+](=O)[O-] + O (water): -0.749
O=c1ccoc(Oc2ccccc2)c1 + ClCl (chlorine) ⇌ O=c1ccoc(Oc2ccccc2Cl)c1 + Cl (hydrogen chloride): -1.196
O=c1ccoc(Oc2ccccc2)c1 + ClCl (chlorine) ⇌ O=c1cc(Oc2ccccc2)occ1Cl + Cl (hydrogen chloride): -1.118
O=c1ccoc(Oc2ccccc2)c1 + O[N+](=O)[O-] (nitric acid) ⇌ O=c1ccoc(Oc2ccccc2[N+](=O)[O-])c1 + O (water): -1.041
O=c1ccoc(Oc2ccccc2)c1 + O[N+](=O)[O-] (nitric acid) ⇌ O=c1ccoc(Oc2ccccc2)c1[N+](=O)[O-] + O (water): -0.820
O=c1ccoc(S)c1 + O[N+](=O)[O-] (nitric acid) ⇌ O=c1cc(S)occ1[N+](=O)[O-] + O (water): -0.888
O=c1ccoc(S)c1 + ClCl (chlorine) ⇌ O=c1ccoc(S)c1Cl + Cl (hydrogen chloride): -1.173
O=c1ccoc(S)c1 + O[N+](=O)[O-] (nitric acid) ⇌ O=c1ccoc(S)c1[N+](=O)[O-] + O (water): -0.938
O=c1ccoc([N+](=O)[O-])c1 + O[N+](=O)[O-] (nitric acid) ⇌ O=c1ccoc([N+](=O)[O-])c1[N+](=O)[O-] + O (water): -0.618
O=c1ccoc([N+](=O)[O-])c1 + ClCl (chlorine) ⇌ O=c1ccoc([N+](=O)[O-])c1Cl + Cl (hydrogen chloride): -0.884
O=c1ccoc([N+](=O)[O-])c1 + 3 [H][H] (hydrogen) ⇌ Nc1cc(=O)cco1 + 2 O (water): -5.324
O=c1ccoc([N+](=O)[O-])c1 + O[N+](=O)[O-] (nitric acid) ⇌ O=c1cc([N+](=O)[O-])oc([N+](=O)[O-])c1 + O (water): -0.842
C#CCN(C(=O)O)C(=O)O + O (water) ⇌ C#CCNC(=O)O + O=C(O)O: 0.023
C#CCN(C(=O)O)C(=O)O + C (methane) ⇌ C#C (acetylene) + CCN(C(=O)O)C(=O)O: 0.099
C#CCN(C(=O)O)C(=O)O + CO (methanol) ⇌ C#CCN(C(=O)O)C(=O)OC + O (water): -0.232
C#CCN(C(=O)O)C(=O)O + C (methane) ⇌ C#CC (propyne) + CN(C(=O)O)C(=O)O: -0.023
C#CCN(C(=O)O)N(C)C + [H][H] (hydrogen) ⇌ C=CCN(C(=O)O)N(C)C: -1.846
C#CCN(C(=O)O)N(C)C + ClCl (chlorine) ⇌ C#CCN(C(=O)O)N(C)CCl + Cl (hydrogen chloride): -1.321
C#CCN(C(=O)O)N(C)C + O (water) ⇌ C#CCNN(C)C + O=C(O)O: 0.278
C#CCN(C(=O)O)N(C)C + C (methane) ⇌ C#CC (propyne) + CN(C)N(C)C(=O)O: 0.012
C#CCN(S)C(=O)O + ClCl (chlorine) ⇌ C#CC(Cl)N(S)C(=O)O + Cl (hydrogen chloride): -1.153
C#CCN(S)C(=O)O + C (methane) ⇌ C#CC (propyne) + CN(S)C(=O)O: 0.095
C#CCN(S)C(=O)O + [H][H] (hydrogen) ⇌ C=CCN(S)C(=O)O: -1.851
C#CCN(S)C(=O)O + CN (methylamine) ⇌ C#CCN(S)C(=O)NC + O (water): -0.386
C#CN(CCO)C(=O)O + C (methane) ⇌ C#CN(CC)C(=O)O + CO (methanol): 0.237
C#CN(CCO)C(=O)O ⇌ C#CN(C=C)C(=O)O + O (water): 0.306
C#CN(CCO)C(=O)O + O (water) ⇌ C#CNCCO + O=C(O)O: 0.161
C#CN(CCO)C(=O)O + CN (methylamine) ⇌ C#CN(CCO)C(=O)NC + O (water): -0.434
C#CN(NC(C)=O)C(=O)O + ClCl (chlorine) ⇌ C#CN(NC(=O)CCl)C(=O)O + Cl (hydrogen chloride): -1.084
C#CN(NC(C)=O)C(=O)O + [H][H] (hydrogen) ⇌ C=CN(NC(C)=O)C(=O)O: -2.310
C#CN(NC(C)=O)C(=O)O + O (water) ⇌ C#CN(N)C(=O)O + CC(=O)O (acetic acid): 0.001
C#CN(NC(C)=O)C(=O)O + C (methane) ⇌ C#CN(NC=O)C(=O)O + CC (ethane): 0.440